## Bonds broken and formed, computed (isolated molecules, 298.15 K, bond dissociation enthalpies in kJ/mol, ±1.8 kJ/mol)

C#CCPC + chlorine, ClCl -> hydrogen chloride, Cl + C#CC(Cl)PC
Broken: H-C in C#CCPC 363.0, Cl-Cl in chlorine, ClCl 242.0
Formed: H-Cl in hydrogen chloride, Cl 431.1, C-Cl in C#CC(Cl)PC 277.4
ΔH = 605.0 - 708.5 = -103.5 kJ/mol